## Reaction enthalpies from bond strengths (calculated, isolated molecules, 298.15 K, bond dissociation enthalpies in kcal/mol, machine-learned potential, ±0.5 kcal/mol)

CN(C)N1CCC(Cl)CC1 + N → CN(C)N1CCC(N)CC1 + Cl: ΔH 3.5 kcal/mol
  broken: C-Cl in CN(C)N1CCC(Cl)CC1 86.0, N-H in N 107.2
  formed: C-N in CN(C)N1CCC(N)CC1 86.7, Cl-H in Cl 103.0